Proton affinities, calculated (isolated molecules, 298.15 K, from a machine-learned potential, ±2 kJ/mol):

**C=CC(C)OC=C[Si](C)(C)C**

ion formed: atom | proton affinity (kJ/mol)
C=CC(C)[OH+]C=C[Si](C)(C)C: O | 824.5

**COCCC(=NCc1ccc(F)cc1)OC**

COCCC(=[NH+]Cc1ccc(F)cc1)OC: N | 992.8
COC(CC[OH+]C)=NCc1ccc(F)cc1: O | 868.4
COCCC(=NCc1ccc(F)cc1)[OH+]C: O | 854.1

**CN(C)COC(=O)C(O)C1CC1**

C[NH+](C)COC(=O)C(O)C1CC1: N | 927.8

**CC(=O)c1cccc(C(=O)NCCl)c1**

CC(=O)c1cccc(C(=[OH+])NCCl)c1: O | 872.7
CC(=[OH+])c1cccc(C(=O)NCCl)c1: O | 845.9

**CS(=O)(=O)c1c(O)cc2c(c1F)C(O)SCC2O**

CS(=O)(=O)c1c(O)cc2c(c1F)C([OH2+])SCC2O: O | 844.2
CS(=O)(=O)c1c(O)cc2c(c1F)C(O)[SH+]CC2O: S | 838.3
CS(=O)(=[OH+])c1c(O)cc2c(c1F)C(O)SCC2O: O | 820.5

**CCCNc1cccc(C(C)C)c1**

CCC[NH2+]c1cccc(C(C)C)c1: N | 939.0

**COC(=O)c1nncs1**

COC(=O)c1[nH+]ncs1: N | 883.7
COC(=O)c1n[nH+]cs1: N | 875.3
COC(=[OH+])c1nncs1: O | 825.4
C[OH+]C(=O)c1nncs1: O | 753.6